Calculated conformers of O=C(c1cncnc1)c1ccncc1C[C@H]1CSC[C@@H]1[N+](=O)[O-] (gas phase, atoms numbered as in the SMILES, hydrogens last, machine-learned potential, ±0.004 eV)

conformer: shape, energy above the lowest (eV)
- 1: O1-C2-C3-C4 -24°; O1-C2-C9-C10 140°; C13-C14-C15-C16 115°; C14-C15-C16-C17 175°; C19-C20-N21-O22 115°, 0.000
- 2: O1-C2-C3-C4 155°; O1-C2-C9-C10 137°; C13-C14-C15-C16 115°; C14-C15-C16-C17 171°; C19-C20-N21-O22 116°, 0.002
- 3: O1-C2-C3-C4 23°; O1-C2-C9-C10 -142°; C13-C14-C15-C16 -64°; C14-C15-C16-C17 168°; C19-C20-N21-O22 121°, 0.066
- 4: O1-C2-C3-C4 -173°; O1-C2-C9-C10 -118°; C13-C14-C15-C16 -103°; C14-C15-C16-C17 73°; C19-C20-N21-O22 -62°, 0.079
- 5: O1-C2-C3-C4 19°; O1-C2-C9-C10 -133°; C13-C14-C15-C16 68°; C14-C15-C16-C17 65°; C19-C20-N21-O22 -63°, 0.080